Relaxed molecules, calculated positions (Å). Atoms in the order of the SMILES, hydrogens last

Cc1ccc(C(=N)COc2ccccc2)cc1:

C1: at (-4.772, 1.474, -2.569)
C2: at (-3.373, 1.251, -2.070)
C3: at (-2.448, 0.530, -2.832)
C4: at (-1.164, 0.301, -2.371)
C5: at (-0.760, 0.787, -1.124)
C6: at (0.626, 0.538, -0.658)
N7: at (1.451, -0.069, -1.415)
C8: at (0.994, 1.052, 0.723)
O9: at (2.311, 0.720, 1.098)
C10: at (2.523, -0.513, 1.655)
C11: at (1.584, -1.540, 1.669)
C12: at (1.916, -2.755, 2.266)
C13: at (3.165, -2.952, 2.836)
C14: at (4.100, -1.919, 2.804)
C15: at (3.783, -0.704, 2.218)
C16: at (-1.677, 1.508, -0.361)
C17: at (-2.967, 1.738, -0.832)
H18: at (-5.233, 2.330, -2.081)
H19: at (-4.781, 1.645, -3.645)
H20: at (-5.395, 0.601, -2.371)
H21: at (-2.745, 0.148, -3.801)
H22: at (-0.450, -0.253, -2.963)
H23: at (2.353, -0.150, -0.945)
H24: at (0.953, 2.142, 0.719)
H25: at (0.280, 0.693, 1.468)
H26: at (0.616, -1.422, 1.205)
H27: at (1.185, -3.551, 2.273)
H28: at (3.413, -3.898, 3.294)
H29: at (5.079, -2.059, 3.240)
H30: at (4.492, 0.110, 2.189)
H31: at (-1.402, 1.907, 0.606)
H32: at (-3.662, 2.305, -0.227)

C=CC/C=C/C=C\C=C/NC(C)=O:

C1: at (2.472, -5.343, 2.168)
C2: at (2.135, -4.381, 1.311)
C3: at (0.723, -3.947, 1.041)
C4: at (0.499, -2.525, 1.456)
C5: at (0.165, -1.528, 0.622)
C6: at (-0.025, -0.164, 1.071)
C7: at (-0.358, 0.895, 0.302)
C8: at (-0.585, 0.875, -1.126)
C9: at (-0.917, 1.945, -1.873)
N10: at (-1.102, 3.231, -1.379)
C11: at (-1.443, 4.290, -2.189)
C12: at (-1.583, 5.612, -1.478)
O13: at (-1.599, 4.168, -3.385)
H14: at (1.719, -5.890, 2.720)
H15: at (3.506, -5.611, 2.336)
H16: at (2.911, -3.845, 0.776)
H17: at (0.042, -4.605, 1.586)
H18: at (0.498, -4.048, -0.023)
H19: at (0.645, -2.302, 2.510)
H20: at (0.027, -1.752, -0.429)
H21: at (0.118, 0.007, 2.132)
H22: at (-0.457, 1.845, 0.814)
H23: at (-0.484, -0.060, -1.655)
H24: at (-1.073, 1.879, -2.938)
H25: at (-0.999, 3.401, -0.397)
H26: at (-0.692, 6.207, -1.674)
H27: at (-2.437, 6.138, -1.893)
H28: at (-1.704, 5.504, -0.403)

Cc1ccc(/C=C\[C@H](O)[S@@](C)=O)cc1:

C1: at (1.389, 4.414, -0.404)
C2: at (0.592, 3.143, -0.336)
C3: at (1.102, 2.018, 0.311)
C4: at (0.379, 0.835, 0.378)
C5: at (-0.888, 0.737, -0.209)
C6: at (-1.694, -0.491, -0.198)
C7: at (-1.273, -1.760, -0.304)
C8: at (0.123, -2.225, -0.492)
O9: at (0.147, -3.358, -1.303)
S10: at (0.965, -2.719, 1.094)
C11: at (-0.318, -3.802, 1.726)
O12: at (2.042, -3.620, 0.583)
C13: at (-1.411, 1.875, -0.828)
C14: at (-0.680, 3.053, -0.899)
H15: at (0.838, 5.195, -0.924)
H16: at (2.329, 4.254, -0.933)
H17: at (1.632, 4.775, 0.593)
H18: at (2.077, 2.069, 0.779)
H19: at (0.788, -0.001, 0.928)
H20: at (-2.766, -0.336, -0.146)
H21: at (-2.009, -2.555, -0.312)
H22: at (0.774, -1.431, -0.872)
H23: at (1.005, -3.784, -1.129)
H24: at (0.121, -4.328, 2.569)
H25: at (-0.600, -4.501, 0.942)
H26: at (-1.164, -3.203, 2.054)
H27: at (-2.398, 1.829, -1.272)
H28: at (-1.104, 3.916, -1.395)

C#CC/C=C/N(C)CC(N)=O:

C1: at (3.074, -1.480, -2.314)
C2: at (2.995, -0.446, -1.700)
C3: at (2.890, 0.804, -0.951)
C4: at (1.605, 0.964, -0.180)
C5: at (0.603, 0.080, -0.224)
N6: at (-0.646, 0.202, 0.385)
C7: at (-0.802, 1.311, 1.306)
C8: at (-1.212, -1.038, 0.882)
C9: at (-2.730, -1.103, 0.785)
N10: at (-3.273, -0.290, -0.147)
O11: at (-3.372, -1.866, 1.480)
H12: at (3.154, -2.388, -2.858)
H13: at (3.008, 1.638, -1.648)
H14: at (3.737, 0.867, -0.264)
H15: at (1.528, 1.867, 0.411)
H16: at (0.715, -0.823, -0.814)
H17: at (-0.102, 1.244, 2.147)
H18: at (-1.818, 1.310, 1.694)
H19: at (-0.633, 2.252, 0.787)
H20: at (-0.947, -1.235, 1.925)
H21: at (-0.827, -1.867, 0.288)
H22: at (-2.679, 0.311, -0.688)
H23: at (-4.265, -0.317, -0.297)

COC(=O)NC(=O)N[C@H]1CO1:

C1: at (0.461, -3.534, -1.354)
O2: at (0.246, -2.887, -0.092)
C3: at (0.185, -1.554, -0.160)
O4: at (0.301, -0.914, -1.182)
N5: at (-0.025, -1.042, 1.091)
C6: at (-0.187, 0.300, 1.473)
O7: at (-0.413, 0.560, 2.635)
N8: at (-0.045, 1.206, 0.475)
C9: at (-0.308, 2.571, 0.713)
C10: at (-0.197, 3.532, -0.372)
O11: at (-1.483, 3.120, 0.122)
H12: at (0.488, -4.592, -1.128)
H13: at (1.402, -3.207, -1.787)
H14: at (-0.352, -3.305, -2.037)
H15: at (-0.122, -1.694, 1.852)
H16: at (0.068, 0.851, -0.464)
H17: at (-0.140, 2.857, 1.741)
H18: at (0.074, 4.558, -0.161)
H19: at (0.044, 3.172, -1.365)

Nc1ccc(-c2cccnc2N)cc1:

N1: at (-0.602, 3.483, 2.670)
C2: at (-0.478, 2.355, 1.858)
C3: at (-0.778, 2.421, 0.495)
C4: at (-0.593, 1.319, -0.325)
C5: at (-0.102, 0.112, 0.185)
C6: at (0.069, -1.085, -0.666)
C7: at (-0.461, -2.309, -0.286)
C8: at (-0.275, -3.436, -1.082)
C9: at (0.453, -3.286, -2.248)
N10: at (0.992, -2.128, -2.641)
C11: at (0.805, -1.055, -1.873)
N12: at (1.357, 0.120, -2.345)
C13: at (0.195, 0.056, 1.549)
C14: at (0.013, 1.155, 2.374)
H15: at (-1.277, 4.156, 2.348)
H16: at (-0.723, 3.280, 3.647)
H17: at (-1.164, 3.343, 0.079)
H18: at (-0.842, 1.389, -1.375)
H19: at (-1.032, -2.371, 0.630)
H20: at (-0.687, -4.395, -0.806)
H21: at (0.627, -4.130, -2.904)
H22: at (2.080, -0.038, -3.028)
H23: at (1.576, 0.815, -1.652)
H24: at (0.586, -0.863, 1.966)
H25: at (0.264, 1.089, 3.425)

ClCc1ccnc(C2CC2)n1:

Cl1: at (-0.788, 1.975, -3.410)
C2: at (-1.307, 0.573, -2.432)
C3: at (-0.180, 0.071, -1.578)
C4: at (0.991, -0.432, -2.137)
C5: at (1.952, -0.879, -1.250)
N6: at (1.789, -0.835, 0.075)
C7: at (0.631, -0.332, 0.512)
C8: at (0.441, -0.267, 1.971)
C9: at (-0.328, 0.895, 2.555)
C10: at (-0.945, -0.461, 2.541)
N11: at (-0.367, 0.122, -0.264)
H12: at (-1.641, -0.186, -3.134)
H13: at (-2.129, 0.893, -1.802)
H14: at (1.141, -0.460, -3.206)
H15: at (2.890, -1.288, -1.602)
H16: at (1.276, -0.651, 2.535)
H17: at (-0.707, 1.613, 1.844)
H18: at (0.027, 1.294, 3.492)
H19: at (-1.015, -1.007, 3.469)
H20: at (-1.731, -0.638, 1.824)

CN(C)C[SiH2]CF:

C1: at (2.074, 0.276, -0.774)
N2: at (0.685, -0.124, -0.623)
C3: at (0.113, -0.405, -1.929)
C4: at (-0.081, 0.917, 0.063)
Si5: at (-1.623, 0.218, 0.869)
C6: at (-1.069, -0.969, 2.224)
F7: at (-0.296, -0.259, 3.157)
H8: at (2.514, 0.453, 0.205)
H9: at (2.174, 1.194, -1.373)
H10: at (2.631, -0.519, -1.266)
H11: at (0.671, -1.209, -2.406)
H12: at (-0.924, -0.718, -1.828)
H13: at (0.143, 0.479, -2.586)
H14: at (0.521, 1.301, 0.891)
H15: at (-0.291, 1.779, -0.593)
H16: at (-2.474, -0.536, -0.076)
H17: at (-2.421, 1.308, 1.468)
H18: at (-1.902, -1.424, 2.761)
H19: at (-0.443, -1.764, 1.817)